**Computed reaction enthalpies from bond strengths (gas phase, 298.15 K, bond dissociation enthalpies in kcal/mol, from a machine-learned potential, ±0.5 kcal/mol)**

OCC(CO)C(F)(F)F + ammonia, N → NC(CO)CO + fluoroform, FC(F)F
Broken: C-C in OCC(CO)C(F)(F)F 99.9, N-H in ammonia, N 107.2
Formed: C-N in NC(CO)CO 89.3, C-H in fluoroform, FC(F)F 106.6
ΔH = 207.1 - 195.9 = 11.2 kcal/mol

COC(=O)C1CC(O)CO1 + methane, C → COC(=O)C1CC(C)CO1 + water, O
Broken: C-O in COC(=O)C1CC(O)CO1 96.4, C-H in methane, C 104.7
Formed: C-C in COC(=O)C1CC(C)CO1 88.1, O-H in water, O 118.6
ΔH = 201.1 - 206.7 = -5.6 kcal/mol

CS(=O)(=O)c1ccnc2ncccc12 + methane, C → dimethyl sulfone, CS(C)(=O)=O + c1cnc2ncccc2c1
Broken: S-C in CS(=O)(=O)c1ccnc2ncccc12 79.1, C-H in methane, C 104.7
Formed: S-C in dimethyl sulfone, CS(C)(=O)=O 72.3, C-H in c1cnc2ncccc2c1 112.1
ΔH = 183.8 - 184.4 = -0.6 kcal/mol

CS(=O)(=O)CNC(=O)C(N)C#N + hydrogen chloride, Cl → CS(=O)(=O)CNC(=O)C(N)Cl + hydrogen cyanide, C#N
Broken: C-C in CS(=O)(=O)CNC(=O)C(N)C#N 101.2, Cl-H in hydrogen chloride, Cl 103.0
Formed: C-Cl in CS(=O)(=O)CNC(=O)C(N)Cl 71.1, C-H in hydrogen cyanide, C#N 126.3
ΔH = 204.2 - 197.4 = 6.8 kcal/mol